# Bonds broken and formed (calculated, gas phase, 298.15 K, bond dissociation enthalpies in kJ/mol, from a machine-learned potential, ±2 kJ/mol)

O=Cc1cccc(S)n1 + hydrogen fluoride, F → Fc1cccc(S)n1 + formaldehyde, C=O: ΔH 66.8 kJ/mol
  broken: C-C in O=Cc1cccc(S)n1 394.2, F-H in hydrogen fluoride, F 570.3
  formed: C-F in Fc1cccc(S)n1 529.2, C-H in formaldehyde, C=O 368.5

C#Cc1cccc2ccc(C(C)C)cc12 + chloromethane, CCl → methane, C + C#Cc1c(Cl)ccc2ccc(C(C)C)cc12: ΔH -18.7 kJ/mol
  broken: H-C in C#Cc1cccc2ccc(C(C)C)cc12 476.4, C-Cl in chloromethane, CCl 349.7
  formed: H-C in methane, C 438.0, C-Cl in C#Cc1c(Cl)ccc2ccc(C(C)C)cc12 406.8